# Conformers, calculated (isolated molecules, atoms numbered as in the SMILES, hydrogens last, machine-learned potential, ±0.4 kJ/mol)

## FC(F)(F)[C@H]1CC[C@H](CCl)C1

| conformer | shape | ΔE (kJ/mol) |
| --- | --- | --- |
| 1 | F1-C2-C5-C6 -64°; C7-C8-C9-Cl10 179° | 0.00 |
| 2 | F1-C2-C5-C6 60°; C7-C8-C9-Cl10 63° | 0.81 |
| 3 | F1-C2-C5-C6 -176°; C7-C8-C9-Cl10 63° | 1.71 |
| 4 | F1-C2-C5-C6 63°; C7-C8-C9-Cl10 -179° | 1.93 |

## FC(F)(F)[C@H]1CC[C@@H](CCl)C1

| conformer | shape | ΔE (kJ/mol) |
| --- | --- | --- |
| 1 | F1-C2-C5-C6 -56°; C7-C8-C9-Cl10 -180° | 0.00 |
| 2 | F1-C2-C5-C6 -56°; C7-C8-C9-Cl10 -65° | 0.14 |

## CCN1CC[C@H](OC)CC1=O

| conformer | shape | ΔE (kJ/mol) |
| --- | --- | --- |
| 1 | C1-C2-N3-C4 81°; C5-C6-O7-C8 168° | 0.00 |
| 2 | C1-C2-N3-C4 -94°; C5-C6-O7-C8 170° | 0.91 |
| 3 | C1-C2-N3-C4 -93°; C5-C6-O7-C8 166° | 0.95 |
| 4 | C1-C2-N3-C4 -79°; C5-C6-O7-C8 170° | 2.32 |
| 5 | C1-C2-N3-C4 92°; C5-C6-O7-C8 170° | 2.33 |

## COC(=O)c1ccc(C(F)F)[nH]1

| conformer | shape | ΔE (kJ/mol) |
| --- | --- | --- |
| 1 | C1-O2-C3-O4 0°; O2-C3-C5-C6 0°; C7-C8-C9-F10 123° | 0.00 |
| 2 | C1-O2-C3-O4 0°; O2-C3-C5-C6 0°; C7-C8-C9-F10 -51° | 3.05 |
| 3 | C1-O2-C3-O4 0°; O2-C3-C5-C6 180°; C7-C8-C9-F10 125° | 3.93 |